Isomers (computed, isolated molecules, 298.15 K, machine-learned potential, ±0.3 kcal/mol):

C5H9FN2O:

| isomer | ΔH relative to the lowest isomer listed (kcal/mol) |
| --- | --- |
| CN(/C=C/C(N)=O)CF | 0.0 |
| CN(/C=C\C(N)=O)CF | 5.5 |

C16H30Cl2N4O:

| isomer | ΔH relative to the lowest isomer listed (kcal/mol) |
| --- | --- |
| CO[C@H]1N[C@@]1(Cl)N(CCN[C@H]1CCNC1)CCC1(Cl)CCCC1 | 0.0 |
| CO[C@H]1N[C@]1(Cl)N(CCN[C@H]1CCNC1)CCC1(Cl)CCCC1 | 0.3 |
| CO[C@H]1N[C@]1(Cl)N(CCN[C@@H]1CCNC1)CCC1(Cl)CCCC1 | 3.5 |
| CO[C@H]1N[C@@]1(Cl)N(CCN[C@@H]1CCNC1)CCC1(Cl)CCCC1 | 5.1 |

C10H12N2O:

| isomer | ΔH relative to the lowest isomer listed (kcal/mol) |
| --- | --- |
| CC(=O)C[N@]1C[C@H]1c1ccncc1 | 0.0 |
| CC(=O)C[N@]1C[C@@H]1c1ccncc1 | 3.6 |

C16H29NO3S:

| isomer | ΔH relative to the lowest isomer listed (kcal/mol) |
| --- | --- |
| O=S(=O)(N[C@H]1CCCO1)[C@H]1CCCCC[C@@H]2CCCC[C@H]21 | 0.0 |
| O=S(=O)(N[C@H]1CCCO1)[C@H]1CCCCC[C@H]2CCCC[C@H]21 | 1.2 |
| O=S(=O)(N[C@H]1CCCO1)[C@H]1CCCCC[C@@H]2CCCC[C@@H]21 | 1.5 |
| O=S(=O)(N[C@H]1CCCO1)[C@@H]1CCCCC[C@H]2CCCC[C@@H]21 | 2.7 |